Computed vibrations (isolated molecules, harmonic)

C[Si](C)(C)/C=C(/C#N)C1CC1, C9H15NSi

Harmonic vibrations (cm^-1): 27, 35, 84, 102, 137, 152, 161, 170, 177, 194, 209, 214, 228, 302, 308, 405, 440, 562, 596, 635, 679, 685, 703, 708, 762, 769, 795, 804, 835, 860, 864, 886, 890, 920, 964, 1053, 1060, 1088, 1129, 1163, 1205, 1230, 1287, 1289, 1296, 1319, 1405, 1457, 1460, 1462, 1469, 1471, 1476, 1479, 1516, 1622, 2261, 3028, 3030, 3030, 3108, 3110, 3112, 3114, 3118, 3122, 3128, 3144, 3150, 3166, 3233, 3247
Zero-point energy: 564 kJ/mol
Entropy at 298.15 K (vibrations below 60 cm^-1 counted as 60): 498.1 J/(mol K)
Rotational constants (GHz): 1.372, 0.620, 0.505

C[Si](C)(C)/C=C(\C#N)C1CC1, C9H15NSi

Harmonic vibrations (cm^-1): 35, 50, 76, 95, 133, 154, 166, 171, 172, 176, 201, 213, 236, 305, 317, 370, 439, 551, 626, 659, 683, 686, 707, 714, 766, 770, 786, 804, 840, 858, 871, 878, 885, 918, 954, 1053, 1066, 1087, 1132, 1155, 1202, 1233, 1288, 1290, 1291, 1299, 1415, 1456, 1462, 1462, 1469, 1472, 1473, 1480, 1516, 1629, 2264, 3028, 3029, 3030, 3110, 3111, 3111, 3113, 3122, 3123, 3124, 3150, 3156, 3163, 3238, 3250
Zero-point energy: 564 kJ/mol
Entropy at 298.15 K (vibrations below 60 cm^-1 counted as 60): 500.6 J/(mol K)
Rotational constants (GHz): 1.404, 0.594, 0.496

C[Si](C)(C)/C=C(\OC(F)(F)F)C1CC1, C9H15F3OSi

Harmonic vibrations (cm^-1): 27, 46, 63, 69, 82, 111, 141, 153, 162, 169, 172, 177, 202, 226, 240, 252, 327, 364, 408, 476, 500, 560, 607, 633, 635, 679, 704, 704, 724, 737, 772, 773, 795, 822, 832, 850, 865, 869, 882, 911, 952, 983, 1058, 1084, 1090, 1133, 1159, 1198, 1212, 1226, 1237, 1270, 1287, 1289, 1294, 1300, 1418, 1457, 1461, 1462, 1469, 1472, 1473, 1479, 1516, 1690, 3026, 3029, 3030, 3108, 3109, 3110, 3112, 3123, 3126, 3153, 3158, 3161, 3173, 3242, 3255
Zero-point energy: 594 kJ/mol
Entropy at 298.15 K (vibrations below 60 cm^-1 counted as 60): 553.5 J/(mol K)
Rotational constants (GHz): 0.793, 0.454, 0.344

C[Si](C)(C)/C=C(\S)C1CC1, C8H16SSi

Harmonic vibrations (cm^-1): 36, 60, 82, 100, 146, 161, 168, 170, 179, 186, 206, 221, 238, 242, 339, 399, 427, 539, 606, 643, 679, 702, 705, 751, 764, 780, 800, 820, 838, 859, 868, 872, 894, 940, 961, 1037, 1052, 1084, 1134, 1143, 1203, 1225, 1260, 1285, 1288, 1294, 1395, 1456, 1461, 1462, 1468, 1470, 1472, 1479, 1511, 1630, 2699, 3026, 3027, 3027, 3106, 3108, 3109, 3110, 3112, 3118, 3120, 3143, 3154, 3158, 3234, 3248
Zero-point energy: 566 kJ/mol
Entropy at 298.15 K (vibrations below 60 cm^-1 counted as 60): 498.6 J/(mol K)
Rotational constants (GHz): 1.438, 0.585, 0.494